# Heats of reaction, computed (isolated molecules, 298.15 K, ±4 kJ/mol)

| reaction | type | heat of reaction (kJ/mol) |
| --- | --- | --- |
| CC(=O)OC1CC(Cc2ccccc2)OC1=O + ClCl (chlorine) = CC(=O)OC1CC(Cc2ccccc2Cl)OC1=O + Cl (hydrogen chloride) | chlorination of the aromatic ring | -122 |
| CC(=O)OC1CC(Cc2ccccc2)OC1=O + ClCl (chlorine) = CC(=O)OC1CC(Cl)(Cc2ccccc2)OC1=O + Cl (hydrogen chloride) | chlorination of a saturated carbon | -132 |
| CC(=O)OC1CC(Cc2ccccc2)OC1=O + C (methane) = CC (ethane) + O=COC1CC(Cc2ccccc2)OC1=O | exchange of groups with methane | 42 |
| CC(=O)OC1CC(Cc2ccccc2)OC1=O + O[N+](=O)[O-] (nitric acid) = CC(=O)OC1CC(Cc2cccc([N+](=O)[O-])c2)OC1=O + O (water) | nitration of the aromatic ring with nitric acid | -127 |
| CC(=O)OC1CC(Cc2ccccc2)OC1=O + ClCl (chlorine) = CC(=O)OC1CC(C(Cl)c2ccccc2)OC1=O + Cl (hydrogen chloride) | chlorination of a saturated carbon | -115 |
| CC(=O)OC1CC(Cc2ccccc2)OC1=O + O (water) = CC(=O)O (acetic acid) + O=C1OC(Cc2ccccc2)CC1O | hydrolysis of the C(=O)-O bond | 3 |
| CC(=O)OC1CC(Cc2ccccc2)OC1=O + C (methane) = CC(=O)OC1CC(C)OC1=O + Cc1ccccc1 (toluene) | exchange of groups with methane | 15 |
| CC(=O)OC1CC(Cc2ccccc2)OC1=O + O[N+](=O)[O-] (nitric acid) = CC(=O)OC1CC(Cc2ccccc2[N+](=O)[O-])OC1=O + O (water) | nitration of the aromatic ring with nitric acid | -117 |
| CC1CC(C=O)CCC1OC(=O)c1ncccn1 + O (water) = CC1CC(C(O)O)CCC1OC(=O)c1ncccn1 | hydration of the carbonyl group | -31 |
| CC1CC(C=O)CCC1OC(=O)c1ncccn1 + O (water) = CC1CC(C=O)CCC1O + O=C(O)c1ncccn1 | hydrolysis of the C(=O)-O bond | 13 |
| CC1CC(C=O)CCC1OC(=O)c1ncccn1 + ClCl (chlorine) = CC1CC(C=O)CC(Cl)C1OC(=O)c1ncccn1 + Cl (hydrogen chloride) | chlorination of a saturated carbon | -127 |
| CC1CC(C=O)CCC1OC(=O)c1ncccn1 + ClCl (chlorine) = CC1CC(Cl)(C=O)CCC1OC(=O)c1ncccn1 + Cl (hydrogen chloride) | chlorination of a saturated carbon | -132 |
| CC1CC(C=O)CCC1OC(=O)c1ncccn1 + ClCl (chlorine) = CC1CC(C=O)CCC1OC(=O)c1ncc(Cl)cn1 + Cl (hydrogen chloride) | chlorination of the aromatic ring | -114 |
| CC1CC(C=O)CCC1OC(=O)c1ncccn1 + NO (hydroxylamine) = CC1CC(C=NO)CCC1OC(=O)c1ncccn1 + O (water) | oxime formation | -49 |
| CC1CC(C=O)CCC1OC(=O)c1ncccn1 + C (methane) = CC1CC(C=O)CCC1OC=O + Cc1ncccn1 | exchange of groups with methane | 3 |
| CC1CC(C=O)CCC1OC(=O)c1ncccn1 + [H][H] (hydrogen) = CC1CC(CO)CCC1OC(=O)c1ncccn1 | hydrogenation of the C=O bond | -69 |
| C=CCc1ccc(CO)o1 + Cl (hydrogen chloride) = CC(Cl)Cc1ccc(CO)o1 | addition of hydrogen chloride to the C=C bond | -76 |
| C=CCc1ccc(CO)o1 + C (methane) = C=CCc1ccc(C)o1 + CO (methanol) | exchange of groups with methane | 17 |
| C=CCc1ccc(CO)o1 + O[N+](=O)[O-] (nitric acid) = C=CCc1oc(CO)cc1[N+](=O)[O-] + O (water) | nitration of the aromatic ring with nitric acid | -118 |
| C=CCc1ccc(CO)o1 = C=CCc1ccc(C=O)o1 + [H][H] (hydrogen) | loss of hydrogen from the alcohol | 62 |
| C=CCc1ccc(CO)o1 + BrBr (bromine) = OCc1ccc(CC(Br)CBr)o1 | addition of bromine to the C=C bond | -127 |
| C=CCc1ccc(CO)o1 + O (water) = OCCCc1ccc(CO)o1 | addition of water to the C=C bond | -39 |
| C=CCc1ccc(CO)o1 + C=CC=C (1,3-butadiene) = OCc1ccc(CC2CC=CCC2)o1 | Diels-Alder reaction with 1,3-butadiene | -171 |
| C=CCc1ccc(CO)o1 + Br (hydrogen bromide) = OCc1ccc(CCCBr)o1 | addition of hydrogen bromide to the C=C bond | -77 |
| NCc1cccc(B(O)O)c1 + C (methane) = CN (methylamine) + Cc1cccc(B(O)O)c1 | exchange of groups with methane | 17 |
| NCc1cccc(B(O)O)c1 + ClCl (chlorine) = NCc1cc(Cl)cc(B(O)O)c1 + Cl (hydrogen chloride) | chlorination of the aromatic ring | -125 |
| NCc1cccc(B(O)O)c1 + O[N+](=O)[O-] (nitric acid) = NCc1cc(B(O)O)cc([N+](=O)[O-])c1 + O (water) | nitration of the aromatic ring with nitric acid | -130 |
| NCc1cccc(B(O)O)c1 + O[N+](=O)[O-] (nitric acid) = NCc1ccc([N+](=O)[O-])c(B(O)O)c1 + O (water) | nitration of the aromatic ring with nitric acid | -127 |
| NCc1cccc(B(O)O)c1 + ClCl (chlorine) = NCc1cc(B(O)O)ccc1Cl + Cl (hydrogen chloride) | chlorination of the aromatic ring | -127 |
| NCc1cccc(B(O)O)c1 + ClCl (chlorine) = NC(Cl)c1cccc(B(O)O)c1 + Cl (hydrogen chloride) | chlorination of a saturated carbon | -142 |